Calculated isomers (isolated molecules, 298.15 K, machine-learned potential, ±0.2 kcal/mol)

C8H16NOPS:

isomer: enthalpy above the lowest of these (kcal/mol)
CP(C)[C@@H]1CCCS[C@H]1/C=N\O: 1.4
CP(C)[C@@H]1CCCS[C@H]1/C=N/O: 0.7
CP(C)[C@@H]1CCCS[C@@H]1/C=N\O: 0.5
CP(C)[C@@H]1CCCS[C@@H]1/C=N/O: 0.0

C8H11NO4:

CC(=O)NC/C=C\C(=O)CC(=O)O: 0.2
CC(=O)NC/C=C/C(=O)CC(=O)O: 0.0